Calculated electron affinities of radicals (gas phase, 298.15 K, machine-learned potential, ±0.02 eV):

| radical | anion | electron affinity (eV) |
| --- | --- | --- |
| CC(C)c1ccc(C([NH])=O)o1 | CC(C)c1ccc(C([NH-])=O)o1 | 2.964 |
| [NH]C1CN(Cl)CCO1 | [NH-]C1CN(Cl)CCO1 | 1.648 |